# Computed molecules in contact (gas phase, best geometry found, against the relaxed molecules far apart, ±0.4 kJ/mol)

{"pair": "C#CCCC#N with ClC(Cl)Cl", "energy_gained_on_contact_kj_per_mol": 20, "closest_contact": "N···H 2.28 Å"}
{"pair": "C=C(C)/C=N/O with NC=O", "energy_gained_on_contact_kj_per_mol": 42, "closest_contact": "H···O 1.76 Å"}